Relaxed molecules, calculated positions (Å). Atoms in the order of the SMILES, hydrogens last

COC(=O)CC(=O)OC(=O)CCl:

atom x y z
C1 -0.930 -2.305 -1.963
O2 0.030 -1.238 -1.997
C3 -0.130 -0.316 -1.049
O4 -1.015 -0.335 -0.230
C5 0.957 0.728 -1.158
C6 0.709 1.987 -0.368
O7 0.779 3.079 -0.838
O8 0.326 1.875 0.954
C9 0.607 0.759 1.702
O10 1.535 0.036 1.511
C11 -0.430 0.665 2.788
Cl12 -0.041 -0.576 3.972
H13 -1.934 -1.908 -2.079
H14 -0.859 -2.841 -1.022
H15 -0.672 -2.949 -2.796
H16 1.886 0.268 -0.825
H17 1.073 1.022 -2.198
H18 -1.376 0.423 2.310
H19 -0.518 1.626 3.286

C=CS[C@@H](C=C)[N+](=O)[O-]:

atom x y z
C1 2.296 1.845 0.393
C2 1.553 1.015 -0.338
S3 1.502 -0.706 0.019
C4 -0.254 -1.080 -0.190
C5 -1.180 -0.142 0.503
C6 -2.003 -0.556 1.465
N7 -0.577 -1.133 -1.669
O8 -0.678 -2.235 -2.176
O9 -0.701 -0.065 -2.250
H10 2.816 1.511 1.280
H11 2.409 2.877 0.096
H12 1.031 1.336 -1.229
H13 -0.374 -2.103 0.155
H14 -1.143 0.893 0.197
H15 -2.040 -1.594 1.768
H16 -2.655 0.137 1.975

C4 [C@@H]: H13, C5, N7 clockwise seen from S3

COCN(C)C(=O)CCC(=O)O:

atom x y z
C1 -0.046 2.494 0.242
O2 1.119 2.282 1.021
C3 1.213 0.976 1.522
N4 1.467 -0.004 0.499
C5 2.713 0.141 -0.239
C6 0.538 -0.859 -0.019
O7 0.780 -1.526 -1.013
C8 -0.793 -1.011 0.703
C9 -1.748 -1.834 -0.137
C10 -2.145 -1.088 -1.381
O11 -2.012 0.096 -1.553
O12 -2.717 -1.896 -2.292
H13 -0.947 2.383 0.852
H14 -0.106 1.803 -0.601
H15 0.008 3.512 -0.130
H16 0.312 0.700 2.071
H17 2.059 0.995 2.207
H18 3.437 0.631 0.407
H19 2.576 0.744 -1.136
H20 3.074 -0.839 -0.533
H21 -0.621 -1.497 1.665
H22 -1.236 -0.037 0.899
H23 -1.311 -2.785 -0.430
H24 -2.664 -2.045 0.418
H25 -2.952 -1.335 -3.041